Computed conformers of O=C1N[C@@H](CO)[C@H]1F (gas phase, atoms numbered as in the SMILES, hydrogens last, from a machine-learned potential, ±0.1 kcal/mol)

conformer  shape                                relative energy (kcal/mol)
1          N3-C4-C5-O6 173°; C4-C5-O6-H13 -73°  0.00
2          N3-C4-C5-O6 44°; C4-C5-O6-H13 70°    0.10
3          N3-C4-C5-O6 -68°; C4-C5-O6-H13 176°  0.36
4          N3-C4-C5-O6 -64°; C4-C5-O6-H13 -77°  1.18